# Isomers (calculated, isolated molecules, 298.15 K)

## C18H30OS2 (±0.3 kcal/mol)

isomer,relative enthalpy (kcal/mol)
C1CCC(CO[C@@H]2CS[C@@]34CCCC[C@H]3CSC[C@H]4C2)C1,4.2
C1CCC(CO[C@@H]2CS[C@@]34CCCC[C@@H]3CSC[C@H]4C2)C1,3.7
C1CCC(CO[C@@H]2CS[C@@]34CCCC[C@H]3CSC[C@@H]4C2)C1,7.0
C1CCC(CO[C@@H]2CS[C@@]34CCCC[C@@H]3CSC[C@@H]4C2)C1,0.0

## C12H13N3S (±0.7 kcal/mol)

isomer,relative enthalpy (kcal/mol)
c1ccc2c(c1)CC[C@@H]2CNc1cnns1,24.9
C[C@@H](c1ccc2c(c1)SCC2)n1cncn1,5.0
NCc1cc(S)nc(Cc2ccccc2)n1,0.0
Sc1nncnc1CCCc1ccccc1,27.0
N[C@@H]1C[N@@]1CSc1ccc2cccnc2c1,31.8
N#Cc1ccc(NC(=S)NC2CCC2)cc1,20.7
C=CCN(C)c1ccnc2cc(S)ncc12,26.6
c1cc2c(c(Nc3csnn3)c1)CCCC2,17.8
C(=N\[C@@H]1CCCc2scnc21)/c1cc[nH]c1,13.3